Conformers (calculated, gas phase, atoms numbered as in the SMILES, hydrogens last, ±0.004 eV)

N#C[C@@]12CCCC[C@H](Sc3ncncn3)[C@H]1CCC2

conformer,shape,ΔE (eV)
1,C7-C8-S9-C10 77°; C8-S9-C10-N11 -178°,0.000
2,C7-C8-S9-C10 137°; C8-S9-C10-N11 177°,0.033
3,C7-C8-S9-C10 -66°; C8-S9-C10-N11 -1°,0.068
4,C7-C8-S9-C10 138°; C8-S9-C10-N11 179°,0.076

O=C(CO)CCO[C@@H]1CCCC1(Cl)Cl

conformer,shape,ΔE (eV)
1,O1-C2-C3-O4 -2°; C2-C3-O4-H17 3°; O1-C2-C5-C6 -65°; C2-C5-C6-O7 -62°; C5-C6-O7-C8 171°; hydrogen bond O4-H···O1 2.04 Å,0.000
2,O1-C2-C3-O4 1°; C2-C3-O4-H17 -2°; O1-C2-C5-C6 2°; C2-C5-C6-O7 -176°; C5-C6-O7-C8 -172°; hydrogen bond O4-H···O1 2.02 Å,0.014
3,O1-C2-C3-O4 -172°; C2-C3-O4-H17 60°; O1-C2-C5-C6 85°; C2-C5-C6-O7 63°; C5-C6-O7-C8 -173°; hydrogen bond O4-H···O7 2.01 Å,0.033
4,O1-C2-C3-O4 1°; C2-C3-O4-H17 -1°; O1-C2-C5-C6 4°; C2-C5-C6-O7 -179°; C5-C6-O7-C8 -175°; hydrogen bond O4-H···O1 2.02 Å,0.059
5,O1-C2-C3-O4 2°; C2-C3-O4-H17 -2°; O1-C2-C5-C6 9°; C2-C5-C6-O7 177°; C5-C6-O7-C8 86°; hydrogen bond O4-H···O1 2.03 Å,0.068

COC(=O)c1cc2cccc(NC(C)=O)c2[nH]1

conformer,shape,ΔE (eV)
1,C1-O2-C3-O4 0°; O2-C3-C5-C6 -1°; C10-C11-N12-C13 -151°; C11-N12-C13-C14 175°; hydrogen bond N17-H···O15 1.93 Å,0.000
2,C1-O2-C3-O4 0°; O2-C3-C5-C6 -2°; C10-C11-N12-C13 -152°; C11-N12-C13-C14 178°; hydrogen bond N17-H···O15 1.92 Å,0.000
3,C1-O2-C3-O4 0°; O2-C3-C5-C6 179°; C10-C11-N12-C13 -155°; C11-N12-C13-C14 176°; hydrogen bond N17-H···O15 1.89 Å,0.013
4,C1-O2-C3-O4 0°; O2-C3-C5-C6 -178°; C10-C11-N12-C13 152°; C11-N12-C13-C14 -173°; hydrogen bond N17-H···O15 1.90 Å,0.016
5,C1-O2-C3-O4 0°; O2-C3-C5-C6 0°; C10-C11-N12-C13 1°; C11-N12-C13-C14 178°,0.160

O=C=C(CCCl)[C@@H]1CO1

conformer,shape,ΔE (eV)
1,C2-C3-C4-C5 109°; C3-C4-C5-Cl6 177°; C2-C3-C7-C8 -28°,0.000
2,C2-C3-C4-C5 97°; C3-C4-C5-Cl6 -69°; C2-C3-C7-C8 -31°,0.003
3,C2-C3-C4-C5 -114°; C3-C4-C5-Cl6 64°; C2-C3-C7-C8 -40°,0.035
4,C2-C3-C4-C5 -108°; C3-C4-C5-Cl6 -176°; C2-C3-C7-C8 -31°,0.050
5,C2-C3-C4-C5 -112°; C3-C4-C5-Cl6 64°; C2-C3-C7-C8 73°,0.064